**Reaction thermochemistry, calculated (isolated molecules, 298.15 K, ±0.6 kcal/mol)**

reaction: type; reaction enthalpy (kcal/mol)
COC(CN)CN(C)C + chlorine, ClCl ⇌ COC(Cl)(CN)CN(C)C + hydrogen chloride, Cl: chlorination of a saturated carbon; -35.7
COC(CN)CN(C)C + methane, C ⇌ ethylamine, CCN + COCCN(C)C: exchange of groups with methane; 6.2